Distorted molecules: computed positions (Å), displacements from the relaxed shape (Å), forces (meV/Å, ±9) and work on the way back, half of force times distance (meV); atoms in the order of the SMILES, hydrogens last

# O=C[C@@H](Cl)Cc1ccc(Cl)cc1

| atom | x (Å) | y (Å) | z (Å) | dx (Å) | dy (Å) | dz (Å) | Fx (meV/Å) | Fy (meV/Å) | Fz (meV/Å) | work (meV) |
| --- | --- | --- | --- | --- | --- | --- | --- | --- | --- | --- |
| O1 | -2.389 | 1.442 | -0.872 | -0.031 | 0.014 | 0.012 | -252 | -427 | -2117 | 12 |
| C2 | -2.211 | 1.680 | 0.263 | -0.013 | 0.021 | -0.024 | 426 | 62 | 3201 | 41 |
| C3 | -1.703 | 0.630 | 1.309 | 0.020 | 0.010 | 0.024 | -2140 | 841 | -441 | 22 |
| Cl4 | -3.175 | 0.416 | 2.443 | -0.057 | 0.016 | 0.049 | 777 | 25 | -799 | 42 |
| C5 | -1.261 | -0.625 | 0.720 | 0.039 | 0.072 | 0.062 | -2105 | -4824 | -2160 | 282 |
| C6 | 0.091 | -0.644 | 0.022 | 0.039 | -0.069 | 0.019 | -1683 | 1860 | 799 | 89 |
| C7 | 0.203 | -0.332 | -1.343 | 0.023 | 0.032 | 0.025 | 256 | -335 | -2711 | 36 |
| C8 | 1.463 | -0.173 | -1.995 | 0.030 | 0.068 | -0.037 | -2137 | -972 | 3831 | 136 |
| C9 | 2.533 | -0.334 | -1.096 | -0.035 | -0.011 | 0.066 | 1744 | 1513 | -7059 | 272 |
| Cl10 | 4.182 | -0.127 | -1.830 | 0.050 | 0.045 | 0.059 | -932 | -245 | 491 | 14 |
| C11 | 2.447 | -0.532 | 0.160 | -0.022 | -0.002 | -0.047 | -880 | -933 | 7331 | 162 |
| C12 | 1.170 | -0.621 | 0.863 | -0.039 | 0.033 | 0.085 | 2747 | 275 | -7517 | 369 |
| H13 | -2.450 | 2.652 | 0.741 | -0.029 | 0.005 | 0.023 | 34 | -25 | -247 | 3 |
| H14 | -1.000 | 1.035 | 1.966 | -0.074 | -0.008 | 0.070 | 1196 | 887 | 857 | 18 |
| H15 | -1.290 | -1.500 | 1.432 | -0.028 | -0.051 | -0.014 | 272 | 1245 | -103 | 35 |
| H16 | -2.098 | -1.053 | -0.028 | -0.043 | -0.052 | 0.037 | 1680 | 1368 | 1262 | 48 |
| H17 | -0.686 | -0.308 | -2.055 | 0.022 | -0.021 | -0.075 | 976 | 62 | 1525 | 47 |
| H18 | 1.483 | -0.023 | -3.023 | -0.050 | 0.056 | -0.003 | 522 | 328 | -1428 | 2 |
| H19 | 3.367 | -0.619 | 0.735 | 0.005 | -0.023 | -0.074 | -238 | 72 | -47 | 0 |
| H20 | 1.118 | -0.773 | 1.819 | -0.010 | 0.056 | -0.025 | -262 | -778 | 5327 | 87 |

Sum of the work: 1716 meV. Energy above the relaxed shape: 1671 meV

# CC(=O)N[C@@H](C=O)C[S@@](C)=O

| atom | x (Å) | y (Å) | z (Å) | dx (Å) | dy (Å) | dz (Å) | Fx (meV/Å) | Fy (meV/Å) | Fz (meV/Å) | work (meV) |
| --- | --- | --- | --- | --- | --- | --- | --- | --- | --- | --- |
| C1 | -0.695 | 1.763 | -3.015 | -0.085 | 0.087 | 0.042 | 3048 | -6139 | -1501 | 428 |
| C2 | -0.200 | 1.817 | -1.622 | 0.005 | 0.001 | -0.010 | -2916 | -2141 | -1864 | -1 |
| O3 | 0.316 | 2.791 | -1.247 | -0.028 | -0.024 | -0.066 | 2598 | 3735 | 2296 | 157 |
| N4 | -0.505 | 0.734 | -0.883 | -0.022 | -0.005 | -0.059 | 3797 | 6008 | 5814 | 228 |
| C5 | -0.053 | 0.659 | 0.540 | 0.021 | -0.040 | -0.014 | -548 | 2873 | -387 | 61 |
| C6 | -1.169 | 0.278 | 1.470 | 0.055 | -0.018 | 0.013 | -1742 | 1610 | -4197 | 90 |
| O7 | -1.062 | -0.135 | 2.547 | -0.004 | -0.024 | -0.033 | 922 | -1585 | 3954 | 48 |
| C8 | 1.166 | -0.133 | 0.813 | 0.006 | 0.029 | 0.008 | -457 | -847 | -2072 | 22 |
| S9 | 0.815 | -1.849 | 0.289 | 0.006 | 0.048 | -0.022 | -2479 | -1274 | -162 | 36 |
| C10 | 0.852 | -2.649 | 1.921 | -0.015 | -0.003 | -0.017 | 2244 | -2368 | -1284 | 2 |
| O11 | -0.682 | -1.888 | -0.150 | -0.054 | 0.029 | -0.040 | 2290 | 292 | 620 | 70 |
| H12 | 0.322 | 1.531 | -3.615 | 0.037 | 0.031 | 0.035 | -2157 | 407 | 1011 | 16 |
| H13 | -1.009 | 2.626 | -3.409 | 0.043 | 0.014 | -0.024 | -1519 | 3187 | -1014 | -2 |
| H14 | -1.352 | 0.841 | -3.233 | -0.043 | -0.018 | -0.012 | 744 | 1689 | 260 | 33 |
| H15 | -0.827 | -0.014 | -1.232 | 0.020 | 0.101 | -0.016 | -3034 | -6878 | -3308 | 351 |
| H16 | 0.152 | 1.777 | 0.854 | -0.035 | 0.047 | 0.037 | -220 | -1874 | -769 | 54 |
| H17 | -2.164 | 0.519 | 1.038 | 0.065 | 0.071 | 0.005 | 3 | -45 | 13 | 1 |
| H18 | 1.959 | 0.166 | 0.174 | -0.029 | -0.026 | -0.022 | 801 | 420 | -460 | 12 |
| H19 | 1.460 | -0.101 | 1.800 | 0.027 | 0.034 | -0.059 | 496 | 52 | 2165 | 56 |
| H20 | 1.922 | -2.533 | 2.240 | 0.039 | 0.028 | -0.080 | -831 | -229 | -112 | 15 |
| H21 | 0.615 | -3.786 | 1.848 | 0.007 | -0.093 | 0.047 | 348 | 2147 | -176 | 103 |
| H22 | 0.234 | -2.164 | 2.593 | 0.078 | -0.020 | 0.004 | -1388 | 959 | 1175 | 61 |

Sum of the work: 1842 meV. Energy above the relaxed shape: 1799 meV

# C#CCC(=O)N(C)CC#C

| atom | x (Å) | y (Å) | z (Å) | dx (Å) | dy (Å) | dz (Å) | Fx (meV/Å) | Fy (meV/Å) | Fz (meV/Å) | work (meV) |
| --- | --- | --- | --- | --- | --- | --- | --- | --- | --- | --- |
| C1 | -2.332 | -2.454 | 0.406 | 0.007 | -0.036 | -0.006 | 620 | 2851 | 466 | 51 |
| C2 | -2.067 | -1.279 | 0.588 | -0.036 | -0.012 | -0.004 | 146 | -848 | -264 | -3 |
| C3 | -1.639 | 0.118 | 0.779 | 0.008 | -0.009 | -0.013 | -450 | 31 | 1543 | 12 |
| C4 | -0.990 | 0.757 | -0.409 | -0.010 | 0.007 | 0.025 | 221 | 303 | -1690 | 21 |
| O5 | -1.548 | 1.635 | -1.069 | -0.011 | -0.005 | -0.021 | 412 | -673 | 925 | 10 |
| N6 | 0.220 | 0.233 | -0.795 | -0.018 | -0.018 | 0.003 | 665 | 249 | 219 | 8 |
| C7 | 0.977 | 0.944 | -1.833 | 0.007 | 0.024 | 0.024 | -777 | -1392 | -704 | 28 |
| C8 | 1.034 | -0.638 | 0.087 | 0.017 | -0.034 | 0.009 | -929 | 1042 | -104 | 26 |
| C9 | 1.744 | 0.127 | 1.112 | -0.007 | -0.024 | 0.008 | 174 | 174 | 154 | 2 |
| C10 | 2.327 | 0.793 | 1.931 | 0.008 | -0.007 | -0.013 | -411 | -497 | -557 | -4 |
| H11 | -2.624 | -3.430 | 0.292 | 0.001 | -0.002 | 0.034 | -436 | -1558 | -227 | 3 |
| H12 | -0.968 | 0.196 | 1.678 | 0.018 | -0.013 | 0.021 | -491 | -177 | -785 | 12 |
| H13 | -2.513 | 0.740 | 1.006 | 0.015 | 0.007 | 0.021 | 169 | -204 | -84 | 0 |
| H14 | 1.705 | 1.615 | -1.441 | 0.011 | -0.011 | 0.004 | 410 | 655 | 469 | 0 |
| H15 | 0.271 | 1.438 | -2.490 | 0.009 | -0.022 | -0.015 | 10 | 275 | 210 | 5 |
| H16 | 1.492 | 0.200 | -2.454 | -0.003 | 0.022 | 0.001 | 3 | 69 | 250 | -1 |
| H17 | 0.375 | -1.359 | 0.555 | 0.000 | -0.014 | 0.006 | 77 | -282 | -39 | -2 |
| H18 | 1.752 | -1.131 | -0.538 | 0.027 | 0.023 | 0.003 | 230 | -447 | -308 | 2 |
| H19 | 2.843 | 1.346 | 2.650 | 0.017 | -0.024 | -0.034 | 360 | 430 | 526 | 11 |

Sum of the work: 181 meV. Energy above the relaxed shape: 181 meV

# COCN(C(C)=O)C(=O)O

| atom | x (Å) | y (Å) | z (Å) | dx (Å) | dy (Å) | dz (Å) | Fx (meV/Å) | Fy (meV/Å) | Fz (meV/Å) | work (meV) |
| --- | --- | --- | --- | --- | --- | --- | --- | --- | --- | --- |
| C1 | -1.345 | 0.836 | 1.497 | 0.303 | 0.080 | -0.089 | -8810 | -2651 | 2354 | 1546 |
| O2 | -1.602 | 0.655 | 0.168 | 0.000 | 0.000 | 0.000 | 2054 | 601 | -935 | 0 |
| C3 | -0.383 | 1.063 | -0.371 | 0.000 | 0.000 | 0.000 | 474 | 27 | -1944 | 0 |
| N4 | 0.700 | 0.109 | -0.130 | 0.000 | 0.000 | 0.000 | -44 | -10 | -24 | 0 |
| C5 | 0.743 | -1.081 | -0.833 | 0.000 | 0.000 | 0.000 | -21 | -33 | -43 | 0 |
| C6 | -0.322 | -1.311 | -1.867 | 0.000 | 0.000 | 0.000 | 18 | 23 | 13 | 0 |
| O7 | 1.614 | -1.921 | -0.640 | 0.000 | 0.000 | 0.000 | 1 | 19 | 1 | 0 |
| C8 | 1.636 | 0.454 | 0.899 | 0.000 | 0.000 | 0.000 | 83 | 51 | 40 | 0 |
| O9 | 1.521 | 1.482 | 1.506 | 0.000 | 0.000 | 0.000 | 54 | 9 | -46 | 0 |
| O10 | 2.596 | -0.419 | 1.111 | 0.000 | 0.000 | 0.000 | -21 | 0 | -6 | 0 |
| H11 | -2.658 | 0.489 | 1.880 | 0.000 | 0.000 | 0.000 | 3190 | 874 | -284 | 0 |
| H12 | -1.420 | 1.773 | 1.907 | 0.000 | 0.000 | 0.000 | 929 | 2462 | 371 | 0 |
| H13 | -0.941 | 0.071 | 2.056 | 0.000 | 0.000 | 0.000 | 1959 | -1371 | 647 | 0 |
| H14 | -0.536 | 1.159 | -1.441 | 0.000 | 0.000 | 0.000 | 163 | 60 | -101 | 0 |
| H15 | -0.054 | 2.010 | 0.049 | 0.000 | 0.000 | 0.000 | -23 | -16 | -42 | 0 |
| H16 | -0.156 | -0.651 | -2.719 | 0.000 | 0.000 | 0.000 | -5 | 0 | 6 | 0 |
| H17 | -1.312 | -1.113 | -1.466 | 0.000 | 0.000 | 0.000 | -7 | -16 | -11 | 0 |
| H18 | -0.238 | -2.339 | -2.197 | 0.000 | 0.000 | 0.000 | -5 | -13 | -1 | 0 |
| H19 | 2.462 | -1.186 | 0.499 | 0.000 | 0.000 | 0.000 | 9 | -16 | 4 | 0 |

Sum of the work: 1546 meV. Energy above the relaxed shape: 2029 meV